Calculated bond lengths and angles (gas phase, atoms numbered as in the SMILES, hydrogens last):

C=C[C@H](N)S/C=C/Oc1ccccc1:

| bond | length (Å) |
| --- | --- |
| C1=C2 | 1.332 |
| C2-C3 | 1.497 |
| C3-N4 | 1.435 |
| C3-S5 | 1.863 |
| S5-C6 | 1.750 |
| C6=C7 | 1.335 |
| C7-O8 | 1.362 |
| O8-C9 | 1.376 |
| C9:C10 | 1.390 |
| C10:C11 | 1.387 |
| C11:C12 | 1.393 |
| C12:C13 | 1.389 |
| C13:C14 | 1.393 |
| C14:C9 | 1.389 |

| angle | value (degrees) |
| --- | --- |
| C1-C2-C3 | 124.7 |
| C2-C3-N4 | 112.7 |
| C2-C3-S5 | 108.5 |
| N4-C3-S5 | 114.7 |
| C3-S5-C6 | 99.5 |
| S5-C6-C7 | 120.0 |
| C6-C7-O8 | 121.0 |
| C7-O8-C9 | 117.1 |
| O8-C9-C10 | 116.5 |
| O8-C9-C14 | 122.5 |
| C10-C9-C14 | 121.0 |
| C9-C10-C11 | 119.3 |
| C10-C11-C12 | 120.5 |
| C11-C12-C13 | 119.6 |

C=C[C@H](N)S/C=C/c1ccc(N)cc1:

| bond | length (Å) |
| --- | --- |
| C1=C2 | 1.332 |
| C2-C3 | 1.497 |
| C3-N4 | 1.438 |
| C3-S5 | 1.858 |
| S5-C6 | 1.749 |
| C6=C7 | 1.342 |
| C7-C8 | 1.463 |
| C8:C9 | 1.400 |
| C9:C10 | 1.384 |
| C10:C11 | 1.399 |
| C11-N12 | 1.395 |
| C11:C13 | 1.394 |
| C13:C14 | 1.387 |
| C14:C8 | 1.397 |

| angle | value (degrees) |
| --- | --- |
| C1-C2-C3 | 124.8 |
| C2-C3-N4 | 112.7 |
| C2-C3-S5 | 108.8 |
| N4-C3-S5 | 114.7 |
| C3-S5-C6 | 99.0 |
| S5-C6-C7 | 122.0 |
| C6-C7-C8 | 126.3 |
| C7-C8-C9 | 123.5 |
| C7-C8-C14 | 119.0 |
| C9-C8-C14 | 117.4 |
| C8-C9-C10 | 121.2 |
| C9-C10-C11 | 120.8 |
| C10-C11-N12 | 120.5 |
| C10-C11-C13 | 118.5 |

C=C[C@H](NC(C)=O)S/C=C/B(O)O:

| bond | length (Å) |
| --- | --- |
| C1=C2 | 1.330 |
| C2-C3 | 1.495 |
| C3-N4 | 1.446 |
| N4-C5 | 1.359 |
| C5-C6 | 1.505 |
| C5=O7 | 1.225 |
| C3-S8 | 1.841 |
| S8-C9 | 1.758 |
| C9=C10 | 1.337 |
| C10-B11 | 1.566 |
| B11-O12 | 1.362 |
| B11-O13 | 1.362 |

| angle | value (degrees) |
| --- | --- |
| C1-C2-C3 | 123.2 |
| C2-C3-N4 | 110.9 |
| C2-C3-S8 | 108.0 |
| N4-C3-S8 | 111.4 |
| C3-N4-C5 | 123.2 |
| N4-C5-C6 | 115.6 |
| N4-C5-O7 | 122.8 |
| C6-C5-O7 | 121.6 |
| C3-S8-C9 | 95.0 |
| S8-C9-C10 | 126.2 |
| C9-C10-B11 | 119.3 |
| C10-B11-O12 | 119.2 |
| C10-B11-O13 | 121.9 |
| O12-B11-O13 | 118.8 |